Enthalpies of isomers, calculated (gas phase, 298.15 K)

**C10H15N5S (±0.3 kcal/mol)**

| isomer | relative enthalpy (kcal/mol) |
| --- | --- |
| C(=N/c1nnns1)/[C@@H]1C[C@@H]2CCNC[C@H]2C1 | 1.2 |
| C(=N/c1nnns1)/[C@@H]1C[C@H]2CCNC[C@@H]2C1 | 0.7 |
| C(=N\c1nnns1)/[C@@H]1C[C@@H]2CCNC[C@H]2C1 | 0.0 |
| C(=N/c1nnns1)/[C@H]1C[C@H]2CCNC[C@H]2C1 | 1.4 |

**C5H4BrF3O3 (±0.2 kcal/mol)**

| isomer | relative enthalpy (kcal/mol) |
| --- | --- |
| O=C(/C=C(\O)Br)COC(F)(F)F | 0.0 |
| O=C(/C=C(/O)Br)COC(F)(F)F | 11.0 |

**C16H17N (±0.3 kcal/mol)**

| isomer | relative enthalpy (kcal/mol) |
| --- | --- |
| Cc1ccc([C@@H]2N[C@H]2c2ccc(C)cc2)cc1 | 0.0 |
| Cc1ccc([C@H]2N[C@H]2c2ccc(C)cc2)cc1 | 2.6 |

**C8H17NOS (±0.5 kcal/mol)**

| isomer | relative enthalpy (kcal/mol) |
| --- | --- |
| CSCN(C)C(=O)CC(C)C | 0.0 |
| CC(C)(C)[C@@H]1CN(S)CCO1 | 21.4 |
| CSCN(C=O)CC(C)(C)C | 0.1 |

**C9H11Cl (±0.2 kcal/mol)**

| isomer | relative enthalpy (kcal/mol) |
| --- | --- |
| C=C(C)[C@H]1C=C[C@@H](Cl)C=C1 | 0.0 |
| C=C(C)[C@H]1C=C[C@H](Cl)C=C1 | 0.3 |

**C12H23NO (±0.2 kcal/mol)**

| isomer | relative enthalpy (kcal/mol) |
| --- | --- |
| CN(C)[C@@H]1CCC(=O)[C@H](C(C)(C)C)C1 | 0.0 |
| CN(C)[C@@H]1CCC(=O)[C@@H](C(C)(C)C)C1 | 1.6 |

**C5H8OS (±0.3 kcal/mol)**

| isomer | relative enthalpy (kcal/mol) |
| --- | --- |
| C#CC[C@@H](O)CS | 34.9 |
| CC(=O)CC(C)=S | 4.5 |
| C#CCC[C@@H](O)S | 35.5 |
| CS/C(C)=C\C=O | 12.1 |
| COCC=C=CS | 49.5 |
| CSC=C=CCO | 39.3 |
| C=CC/C(O)=C/S | 17.6 |
| C=C=CC[S@@](C)=O | 49.9 |
| C#C[C@@H](O)CSC | 41.2 |
| CC=C=C[S@@](C)=O | 50.6 |
| CC(=O)/C=C(/C)S | 0.0 |
| COC=C=CSC | 46.4 |

**C8H7BrO (±0.2 kcal/mol)**

| isomer | relative enthalpy (kcal/mol) |
| --- | --- |
| C=C/C=C(\C#CC)C(=O)Br | 0.0 |
| C=C/C=C(/C#CC)C(=O)Br | 2.9 |